Conformers (calculated, isolated molecules, atoms numbered as in the SMILES, hydrogens last, ±0.004 eV)

CC(=O)[C@H](N)Cc1ccc(Cl)cc1:

conformer: shape, relative energy (eV)
1: C1-C2-C4-N5 -136°; C2-C4-N5-H18 -48°; C2-C4-C6-C7 -57°; C4-C6-C7-C8 97°, 0.000
2: C1-C2-C4-N5 -171°; C2-C4-N5-H18 62°; C2-C4-C6-C7 69°; C4-C6-C7-C8 88°, 0.026
3: C1-C2-C4-N5 -167°; C2-C4-N5-H18 -49°; C2-C4-C6-C7 66°; C4-C6-C7-C8 -91°, 0.027
4: C1-C2-C4-N5 -147°; C2-C4-N5-H18 -163°; C2-C4-C6-C7 -178°; C4-C6-C7-C8 -98°, 0.032
5: C1-C2-C4-N5 14°; C2-C4-N5-H18 61°; C2-C4-C6-C7 65°; C4-C6-C7-C8 -91°, 0.041

CC(=O)C[C@H](C)N:

1: C1-C2-C4-C5 -175°; C2-C4-C5-C6 -177°; C4-C5-N7-H17 -71°, 0.000
2: C1-C2-C4-C5 179°; C2-C4-C5-C6 -174°; C4-C5-N7-H17 61°, 0.053
3: C1-C2-C4-C5 -175°; C2-C4-C5-C6 65°; C4-C5-N7-H17 70°; hydrogen bond N7-H···O3 2.28 Å, 0.068
4: C1-C2-C4-C5 169°; C2-C4-C5-C6 -69°; C4-C5-N7-H17 -66°, 0.078
5: C1-C2-C4-C5 169°; C2-C4-C5-C6 -69°; C4-C5-N7-H17 62°, 0.108

CC(=O)C[C@H](N)C(F)(F)F:

1: C1-C2-C4-C5 175°; C2-C4-C5-N6 -67°; C4-C5-N6-H17 -177°; C4-C5-C7-F8 176°, 0.000
2: C1-C2-C4-C5 145°; C2-C4-C5-N6 -73°; C4-C5-N6-H17 -71°; C4-C5-C7-F8 -180°, 0.022
3: C1-C2-C4-C5 -48°; C2-C4-C5-N6 -56°; C4-C5-N6-H17 -58°; C4-C5-C7-F8 -180°, 0.042
4: C1-C2-C4-C5 178°; C2-C4-C5-N6 -66°; C4-C5-N6-H17 -52°; C4-C5-C7-F8 -173°, 0.044
5: C1-C2-C4-C5 -159°; C2-C4-C5-N6 -152°; C4-C5-N6-H17 175°; C4-C5-C7-F8 -53°, 0.051

CC(=O)C[C@H](N)[C@H]1CO1:

1: C1-C2-C4-C5 171°; C2-C4-C5-N6 -64°; C4-C5-N6-H16 -171°; C4-C5-C7-C8 90°, 0.000
2: C1-C2-C4-C5 180°; C2-C4-C5-N6 -67°; C4-C5-N6-H16 -177°; C4-C5-C7-C8 -141°, 0.014
3: C1-C2-C4-C5 176°; C2-C4-C5-N6 62°; C4-C5-N6-H16 -68°; C4-C5-C7-C8 -138°; hydrogen bond N6-H···O3 2.26 Å, 0.034
4: C1-C2-C4-C5 -174°; C2-C4-C5-N6 -173°; C4-C5-N6-H16 69°; C4-C5-C7-C8 88°, 0.070

CC(=O)C[C@H](N)[C@@H]1CO1:

1: C1-C2-C4-C5 -169°; C2-C4-C5-N6 58°; C4-C5-N6-H16 173°; C4-C5-C7-C8 -93°, 0.000
2: C1-C2-C4-C5 -177°; C2-C4-C5-N6 -166°; C4-C5-N6-H16 168°; C4-C5-C7-C8 144°, 0.006
3: C1-C2-C4-C5 -168°; C2-C4-C5-N6 -171°; C4-C5-N6-H16 67°; C4-C5-C7-C8 -102°, 0.021
4: C1-C2-C4-C5 -100°; C2-C4-C5-N6 -66°; C4-C5-N6-H16 49°; C4-C5-C7-C8 149°, 0.043

CC(=O)C[C@H](N)CC(F)F:

1: C1-C2-C4-C5 -179°; C2-C4-C5-N6 -63°; C4-C5-N6-H17 -55°; C4-C5-C7-C8 -170°; C5-C7-C8-F9 -175°, 0.000
2: C1-C2-C4-C5 -177°; C2-C4-C5-N6 -69°; C4-C5-N6-H17 63°; C4-C5-C7-C8 62°; C5-C7-C8-F9 168°; hydrogen bond N6-H···O3 2.29 Å, 0.002
3: C1-C2-C4-C5 -177°; C2-C4-C5-N6 -67°; C4-C5-N6-H17 61°; C4-C5-C7-C8 -180°; C5-C7-C8-F9 176°; hydrogen bond N6-H···O3 2.25 Å, 0.019
4: C1-C2-C4-C5 165°; C2-C4-C5-N6 69°; C4-C5-N6-H17 174°; C4-C5-C7-C8 -55°; C5-C7-C8-F9 71°; hydrogen bond N6-H···O3 2.29 Å, 0.028
5: C1-C2-C4-C5 -158°; C2-C4-C5-N6 180°; C4-C5-N6-H17 55°; C4-C5-C7-C8 55°; C5-C7-C8-F9 -77°, 0.042